Calculated positions (Å), relaxed molecules. Atoms in no particular order

| atom | x (Å) | y (Å) | z (Å) |
| --- | --- | --- | --- |
| C1 | -1.334 | -1.034 | -0.292 |
| C2 | -1.293 | -1.785 | -2.685 |
| Br3 | -2.235 | 3.193 | 0.927 |
| C4 | 1.417 | -0.639 | -0.329 |
| C5 | -0.603 | -1.311 | -1.442 |
| H6 | -1.250 | -0.339 | 1.730 |
| H7 | 1.336 | -1.334 | -2.359 |
| C8 | -0.363 | 3.075 | 0.641 |
| C9 | 1.387 | 0.193 | 2.047 |
| H10 | 1.597 | 2.139 | 3.109 |
| H11 | 2.463 | 0.022 | 1.980 |
| H12 | 2.487 | -0.485 | -0.345 |
| H13 | -0.026 | 3.604 | -0.235 |
| H14 | 1.046 | -0.330 | 2.944 |
| C15 | 0.401 | 2.398 | 1.445 |
| C16 | 0.699 | -0.361 | 0.833 |
| F17 | -0.563 | -2.695 | -3.342 |
| C18 | 0.773 | -1.113 | -1.464 |
| F19 | -1.512 | -0.778 | -3.545 |
| C20 | 1.138 | 1.670 | 2.245 |
| C21 | -0.681 | -0.562 | 0.838 |
| F22 | -2.481 | -2.339 | -2.425 |
| H23 | -2.402 | -1.189 | -0.280 |

SMILES: FC(F)(F)c1ccc(CC=C=CBr)cc1

| atom | x (Å) | y (Å) | z (Å) |
| --- | --- | --- | --- |
| H1 | 0.187 | -0.997 | -1.876 |
| C2 | -0.306 | -0.544 | -1.025 |
| C3 | 0.382 | 0.105 | -0.122 |
| S4 | -2.046 | -0.783 | -1.024 |
| Br5 | 1.734 | -0.151 | 2.332 |
| H6 | 1.276 | 1.791 | 0.782 |
| C7 | 1.048 | 0.737 | 0.797 |
| H8 | -2.277 | -0.158 | 0.135 |

SMILES: SC=C=CBr

| atom | x (Å) | y (Å) | z (Å) |
| --- | --- | --- | --- |
| H1 | -0.792 | 0.789 | 1.092 |
| H2 | -0.665 | -1.301 | -1.205 |
| C3 | 1.916 | -0.327 | 1.153 |
| O4 | -2.909 | 0.796 | -0.126 |
| H5 | 1.043 | -2.169 | 0.662 |
| H6 | 1.945 | -1.436 | -0.627 |
| C7 | -0.602 | 0.765 | 0.018 |
| O8 | -1.771 | 1.660 | -1.761 |
| C9 | 1.258 | -1.205 | 0.194 |
| B10 | -0.074 | -0.640 | -0.417 |
| H11 | 0.130 | 1.539 | -0.217 |
| N12 | -1.865 | 1.116 | -0.672 |
| N13 | 2.388 | 0.415 | 1.903 |

SMILES: N#CCBC[N+](=O)[O-]